Tautomeric equilibria, calculated (isolated molecules, 298.15 K, ±1.5 to 3 kJ/mol)

tautomer A: tautomer B | ΔH (A to B) (kJ/mol) | ΔG (A to B) (kJ/mol)
CC(=O)NN1CC(OC(C)=O)CC1=O: CC(=O)NN1CC(OC(C)=O)C=C1O | 98.2 | 100.2
CC(=O)NN1CC(OC(C)=O)CC1=O: C=C(O)NN1CC(OC(C)=O)CC1=O | 96.9 | 101.7
CC(=O)NN1CC(OC(C)=O)CC1=O: C=C(O)NN1CC(OC(=C)O)CC1=O | 209.3 | 216.8
CC(=O)NN1CC(OC(C)=O)CC1=O: CC(=O)OC1C=C(O)N(N=C(C)O)C1 | 115.9 | 119.5
CC(=O)Cc1cc[nH]n1: CC(O)=Cc1cc[nH]n1 | 3.6 | 9.0
CC(=O)Cc1cc[nH]n1: CC(=O)C=C1C=CNN1 | 71.5 | 74.8
CC(=O)Cc1cc[nH]n1: C=C(O)Cc1ccn[nH]1 | 48.2 | 51.9
CC(=O)Cc1cc[nH]n1: C=C(O)C=C1C=CNN1 | 162.0 | 166.7
NCc1[nH]cnc1C#CCC(=O)NCO: NCc1[nH]cnc1C#CC=C(O)NCO | 75.1 | 74.3
NCc1[nH]cnc1C#CCC(=O)NCO: NCc1nc[nH]c1C#CCC(O)=NCO | 71.7 | 71.4
NCc1[nH]cnc1C#CCC(=O)NCO: NCc1nc[nH]c1C#CC=C(O)NCO | 57.6 | 61.4
NCc1[nH]cnc1C#CCC(=O)NCO: NCc1nc[nH]c1C#CCC(=O)NCO | -7.6 | -4.3
CC(C)(C)c1c[nH]c(=O)nc1N: CC(C)(C)c1cnc(=O)[nH]c1N | 32.4 | 32.6
CC(C)(C)c1c[nH]c(=O)nc1N: CC(C)(C)c1cnc(O)[nH]c1=N | 46.9 | 49.0
CC(C)(C)c1c[nH]c(=O)nc1N: CC(C)(C)c1cnc(O)nc1N | -3.5 | -1.8
CC(C)(C)c1c[nH]c(=O)nc1N: CC(C)(C)c1c[nH]c(=O)[nH]c1=N | -3.0 | -1.9
COC(C)=NCC=O: COC(C)=NC=CO | 0.9 | 1.1
O=C(Cc1ccccc1)C(=O)c1ccc(F)cc1: O=C(C(O)=Cc1ccccc1)c1ccc(F)cc1 | -1.1 | 1.5